Distorted molecules: calculated positions (pm) and forces (nN, ±0.014); atoms in the order of the SMILES, hydrogens last

N#C/C=C/C=C/C=C\c1ccncc1:

Energy above the relaxed shape: 101 zJ

atom	x (pm)	y (pm)	z (pm)	Fx (nN)	Fy (nN)	Fz (nN)
N1	-202.1	556.5	267.9	0.351	-1.316	-1.768
C2	-188.5	489.5	172.7	-0.721	1.553	1.376
C3	-176.9	408.7	54.8	0.476	1.414	1.618
C4	-110.2	294.3	62.0	-0.502	-3.315	-3.785
C5	-101.7	206.3	-61.9	0.188	3.395	4.656
C6	-42.0	89.2	-55.8	2.254	-3.199	0.323
C7	-19.6	5.5	-172.5	-1.269	2.355	-1.312
C8	33.3	-115.6	-177.9	1.090	-2.439	1.732
C9	77.9	-198.6	-59.8	0.403	1.031	-3.800
C10	195.3	-274.8	-71.9	-0.965	-0.689	2.936
C11	233.1	-351.5	39.7	2.395	0.505	-4.053
N12	164.4	-356.3	152.3	5.691	-4.106	0.782
C13	58.4	-290.8	158.9	-7.637	4.650	0.600
C14	6.2	-209.0	54.7	-2.040	0.482	2.734
H15	-213.8	447.6	-37.7	-0.442	0.209	-0.412
H16	-72.3	254.3	154.1	0.299	0.052	0.404
H17	-140.0	248.4	-150.8	-0.688	0.343	-1.510
H18	4.1	51.7	37.2	-0.769	0.719	-0.584
H19	-46.5	53.4	-268.1	0.121	-0.518	0.721
H20	47.7	-162.8	-273.9	0.118	0.033	-0.239
H21	253.1	-274.3	-160.7	0.723	0.011	-0.943
H22	328.4	-407.0	26.9	-1.272	0.244	1.018
H23	0.0	-295.3	251.5	0.353	-0.105	-0.335
H24	-90.2	-152.6	68.3	1.845	-1.312	-0.159

C=C[C@H](NC(C)=O)O/C=C/N(C)C:

Energy above the relaxed shape: 414 zJ

atom	x (pm)	y (pm)	z (pm)	Fx (nN)	Fy (nN)	Fz (nN)
C1	213.0	-355.3	34.0	-0.057	0.116	-0.075
C2	194.8	-261.3	126.3	-0.569	0.123	0.422
C3	137.8	-125.6	98.8	6.288	2.139	-2.664
N4	43.2	-82.8	182.9	-13.744	-19.013	0.463
C5	-12.7	21.5	225.7	0.630	8.222	1.733
C6	-153.3	33.9	278.5	0.140	-0.800	-0.321
O7	64.5	115.5	222.8	0.088	4.951	1.030
O8	106.6	-116.0	-39.0	-0.581	-0.192	-0.009
C9	64.5	10.5	-74.8	-0.024	0.039	-0.055
C10	-50.8	25.9	-140.7	-0.014	0.030	0.017
N11	-108.6	147.3	-177.6	0.044	-0.032	0.017
C12	-161.3	148.3	-312.8	-0.019	-0.024	-0.028
C13	-30.7	265.1	-146.4	-0.033	0.037	-0.003
H14	254.5	-451.3	60.9	0.037	0.020	0.023
H15	187.4	-337.5	-69.3	-0.018	-0.014	0.017
H16	221.0	-279.0	229.8	-0.002	0.005	0.022
H17	208.6	-47.1	126.2	2.312	-0.077	-1.246
H18	-51.6	-172.5	174.6	5.282	4.590	0.720
H19	-192.5	-60.4	315.7	-0.035	-0.028	0.001
H20	-216.9	68.5	196.9	0.046	-0.053	-0.023
H21	-154.9	108.6	357.2	0.193	-0.012	-0.078
H22	128.1	91.9	-42.8	0.023	0.001	0.025
H23	-108.1	-62.1	-167.2	-0.016	-0.025	-0.011
H24	-224.0	236.2	-326.5	-0.011	0.009	0.003
H25	-81.7	150.0	-388.4	0.000	-0.006	-0.003
H26	-222.1	59.5	-328.9	0.005	0.016	0.003
H27	64.1	268.1	-201.8	0.020	-0.008	-0.009
H28	-88.7	353.4	-172.3	0.006	-0.004	0.000
H29	-8.7	267.6	-39.9	0.004	-0.010	0.032